## Conformers of C[S@@](=O)/C=C/[C@H]1C[C@@H]1c1cccs1, calculated (gas phase, atoms numbered as in the SMILES, hydrogens last, ±0.1 kcal/mol)

conformer: shape | energy above the lowest (kcal/mol)
1: C1-S2-C4-C5 -118°; C4-C5-C6-C7 148°; C7-C8-C9-C10 26° | 0.00
2: C1-S2-C4-C5 -118°; C4-C5-C6-C7 146°; C7-C8-C9-C10 -138° | 0.57
3: C1-S2-C4-C5 -119°; C4-C5-C6-C7 5°; C7-C8-C9-C10 23° | 1.62
4: C1-S2-C4-C5 123°; C4-C5-C6-C7 146°; C7-C8-C9-C10 16° | 1.72
5: C1-S2-C4-C5 121°; C4-C5-C6-C7 -28°; C7-C8-C9-C10 19° | 2.83